**Bond dissociation enthalpy by substituent, computed (isolated molecules, 298.15 K, ±1.7 kJ/mol)**

substituent: molecule, product, bond dissociation enthalpy (kJ/mol)
hydroxy: OCCCS, OCC[CH]S + [H], 391.3
sulfooxy: O=S(=O)(O)OCCCS, O=S(=O)(O)OCC[CH]S + [H], 395.6
ethynyl: C#CCCCS, C#CCC[CH]S + [H], 396.0
mercapto: SCCCS, S[CH]CCS + [H], 392.8
methylthio: CSCCCS, CSCC[CH]S + [H], 396.3
trifluoromethyl: FC(F)(F)CCCS, FC(F)(F)CC[CH]S + [H], 393.9
formyl: O=CCCCS, O=CCC[CH]S + [H], 394.6
isopropyl: CC(C)CCCS, CC(C)CC[CH]S + [H], 392.9
vinyl: C=CCCCS, C=CCC[CH]S + [H], 395.2
fluoro: FCCCS, FCC[CH]S + [H], 394.6
cyclopropyl: SCCCC1CC1, S[CH]CCC1CC1 + [H], 392.6
benzyl: SCCCCc1ccccc1, S[CH]CCCc1ccccc1 + [H], 389.1
fluoromethyl: FCCCCS, FCCC[CH]S + [H], 392.1
bromo: SCCCBr, S[CH]CCBr + [H], 396.5
aminomethyl: NCCCCS, NCCC[CH]S + [H], 393.3
methoxy: COCCCS, COCC[CH]S + [H], 395.7
allyl: C=CCCCCS, C=CCCC[CH]S + [H], 391.7
methoxymethyl: COCCCCS, COCCC[CH]S + [H], 391.2
nitroamino: O=[N+]([O-])NCCCS, O=[N+]([O-])NCC[CH]S + [H], 388.9
dimethylamino: CN(C)CCCS, CN(C)CC[CH]S + [H], 391.9
acetyl: CC(=O)CCCS, CC(=O)CC[CH]S + [H], 394.5
hydroxymethyl: OCCCCS, OCCC[CH]S + [H], 391.0
carboxy: O=C(O)CCCS, O=C(O)CC[CH]S + [H], 393.0
dimethoxyphosphoryloxy: COP(=O)(OC)OCCCS, COP(=O)(OC)OCC[CH]S + [H], 400.1
phenyl: SCCCc1ccccc1, S[CH]CCc1ccccc1 + [H], 393.8
nitro: O=[N+]([O-])CCCS, O=[N+]([O-])CC[CH]S + [H], 396.9
tert-butyl: CC(C)(C)CCCS, CC(C)(C)CC[CH]S + [H], 392.8
amino: NCCCS, NCC[CH]S + [H], 391.9
acetamido: CC(=O)NCCCS, CC(=O)NCC[CH]S + [H], 391.1
methyl: CCCCS, CCC[CH]S + [H], 392.4
carbamoyl: NC(=O)CCCS, NC(=O)CC[CH]S + [H], 389.0
cyano: N#CCCCS, N#CCC[CH]S + [H], 395.6
methylsulfonyl: CS(=O)(=O)CCCS, CS(=O)(=O)CC[CH]S + [H], 397.0
ethyl: CCCCCS, CCCC[CH]S + [H], 392.6
chloro: SCCCCl, S[CH]CCCl + [H], 396.5
H: CCCS, CC[CH]S + [H], 393.4
methoxycarbonyl: COC(=O)CCCS, COC(=O)CC[CH]S + [H], 394.5
acetoxy: CC(=O)OCCCS, CC(=O)OCC[CH]S + [H], 394.8